Computed conformers (isolated molecules, atoms numbered as in the SMILES, hydrogens last, ±0.1 kcal/mol)

**C[C@@H]1C[C@@H](C)N(C(=O)Nc2[nH]nc(N(C)C)c2Br)[C@@H]1S(N)(=O)=O**

| conformer | shape | energy above the lowest (kcal/mol) |
| --- | --- | --- |
| 1 | C4-N6-C7-O8 -176°; N6-C7-N9-C10 177°; C7-N9-C10-N11 1°; N12-C13-N14-C15 -124°; N6-C19-S20-N21 86°; hydrogen bond N11-H···O8 2.11 Å; hydrogen bond N21-H···O8 1.97 Å | 0.00 |
| 2 | C4-N6-C7-O8 160°; N6-C7-N9-C10 177°; C7-N9-C10-N11 1°; N12-C13-N14-C15 -5°; N6-C19-S20-N21 44°; hydrogen bond N11-H···O8 2.10 Å | 0.32 |
| 3 | C4-N6-C7-O8 -4°; N6-C7-N9-C10 -179°; C7-N9-C10-N11 7°; N12-C13-N14-C15 5°; N6-C19-S20-N21 170°; hydrogen bond N9-H···O22 1.93 Å; hydrogen bond N11-H···O8 2.07 Å | 0.38 |
| 4 | C4-N6-C7-O8 -4°; N6-C7-N9-C10 -177°; C7-N9-C10-N11 5°; N12-C13-N14-C15 122°; N6-C19-S20-N21 169°; hydrogen bond N9-H···O22 1.93 Å; hydrogen bond N11-H···O8 2.07 Å | 0.54 |

**C[C@@H]1C[C@@H](C)N(C(=O)Nc2[nH]nc(N(C)C)c2Br)[C@H]1S(N)(=O)=O**

| conformer | shape | energy above the lowest (kcal/mol) |
| --- | --- | --- |
| 1 | C4-N6-C7-O8 2°; N6-C7-N9-C10 178°; C7-N9-C10-N11 -3°; N12-C13-N14-C15 -6°; N6-C19-S20-N21 56°; hydrogen bond N9-H···O23 1.95 Å; hydrogen bond N11-H···O8 2.08 Å | 0.00 |
| 2 | C4-N6-C7-O8 2°; N6-C7-N9-C10 178°; C7-N9-C10-N11 1°; N12-C13-N14-C15 7°; N6-C19-S20-N21 57°; hydrogen bond N9-H···O23 1.95 Å; hydrogen bond N11-H···O8 2.08 Å | 0.06 |
| 3 | C4-N6-C7-O8 178°; N6-C7-N9-C10 175°; C7-N9-C10-N11 6°; N12-C13-N14-C15 -125°; N6-C19-S20-N21 -74°; hydrogen bond N11-H···O8 2.11 Å; hydrogen bond N21-H···O8 2.28 Å | 0.15 |
| 4 | C4-N6-C7-O8 -176°; N6-C7-N9-C10 -180°; C7-N9-C10-N11 4°; N12-C13-N14-C15 5°; N6-C19-S20-N21 -87°; hydrogen bond N11-H···O8 2.12 Å; hydrogen bond N21-H···O8 1.97 Å | 0.31 |
| 5 | C4-N6-C7-O8 9°; N6-C7-N9-C10 -178°; C7-N9-C10-N11 -4°; N12-C13-N14-C15 8°; N6-C19-S20-N21 -65°; hydrogen bond N11-H···O8 2.07 Å | 1.24 |

**C[C@@H]1C[C@H](C)N(C(=O)Nc2[nH]nc(N(C)C)c2Br)[C@@H]1S(N)(=O)=O**

| conformer | shape | energy above the lowest (kcal/mol) |
| --- | --- | --- |
| 1 | C4-N6-C7-O8 172°; N6-C7-N9-C10 -178°; C7-N9-C10-N11 -1°; N12-C13-N14-C15 6°; N6-C19-S20-N21 51°; hydrogen bond N11-H···O8 2.11 Å | 0.00 |
| 2 | C4-N6-C7-O8 -3°; N6-C7-N9-C10 178°; C7-N9-C10-N11 8°; N12-C13-N14-C15 -124°; N6-C19-S20-N21 58°; hydrogen bond N11-H···O8 2.10 Å | 0.10 |
| 3 | C4-N6-C7-O8 1°; N6-C7-N9-C10 -177°; C7-N9-C10-N11 0°; N12-C13-N14-C15 121°; N6-C19-S20-N21 170°; hydrogen bond N9-H···O23 1.95 Å; hydrogen bond N11-H···O8 2.08 Å | 0.66 |
| 4 | C4-N6-C7-O8 162°; N6-C7-N9-C10 -178°; C7-N9-C10-N11 -2°; N12-C13-N14-C15 6°; N6-C19-S20-N21 86°; hydrogen bond N11-H···O8 2.12 Å; hydrogen bond N21-H···O8 1.92 Å | 5.99 |
| 5 | C4-N6-C7-O8 163°; N6-C7-N9-C10 180°; C7-N9-C10-N11 -2°; N12-C13-N14-C15 -124°; N6-C19-S20-N21 83°; hydrogen bond N11-H···O8 2.12 Å; hydrogen bond N21-H···O8 1.93 Å | 5.99 |

**O=C(O)C/N=C/C=C/c1ccncc1**

| conformer | shape | energy above the lowest (kcal/mol) |
| --- | --- | --- |
| 1 | O1-C2-O3-H15 -179°; O1-C2-C4-N5 167°; C2-C4-N5-C6 -140°; N5-C6-C7-C8 -179°; C7-C8-C9-C10 7°; hydrogen bond O3-H···N5 1.97 Å | 0.00 |
| 2 | O1-C2-O3-H15 -178°; O1-C2-C4-N5 167°; C2-C4-N5-C6 -143°; N5-C6-C7-C8 179°; C7-C8-C9-C10 169°; hydrogen bond O3-H···N5 1.96 Å | 0.03 |
| 3 | O1-C2-O3-H15 1°; O1-C2-C4-N5 28°; C2-C4-N5-C6 -102°; N5-C6-C7-C8 180°; C7-C8-C9-C10 177° | 1.27 |
| 4 | O1-C2-O3-H15 -1°; O1-C2-C4-N5 -30°; C2-C4-N5-C6 89°; N5-C6-C7-C8 179°; C7-C8-C9-C10 -1° | 1.30 |
| 5 | O1-C2-O3-H15 -1°; O1-C2-C4-N5 137°; C2-C4-N5-C6 114°; N5-C6-C7-C8 179°; C7-C8-C9-C10 173° | 1.63 |

**COC(=O)C=C=CC[SiH3]**

| conformer | shape | energy above the lowest (kcal/mol) |
| --- | --- | --- |
| 1 | C1-O2-C3-O4 0°; O2-C3-C5-C6 -1°; C6-C7-C8-Si9 -105° | 0.00 |
| 2 | C1-O2-C3-O4 0°; O2-C3-C5-C6 0°; C6-C7-C8-Si9 -108° | 0.24 |
| 3 | C1-O2-C3-O4 0°; O2-C3-C5-C6 178°; C6-C7-C8-Si9 101° | 0.26 |
| 4 | C1-O2-C3-O4 0°; O2-C3-C5-C6 179°; C6-C7-C8-Si9 108° | 0.36 |

**CC(C)/C=N\CC1CC1**

| conformer | shape | energy above the lowest (kcal/mol) |
| --- | --- | --- |
| 1 | C1-C2-C4-N5 118°; C4-N5-C6-C7 105°; N5-C6-C7-C8 -89° | 0.00 |
| 2 | C1-C2-C4-N5 -119°; C4-N5-C6-C7 -180°; N5-C6-C7-C8 -36° | 0.02 |
| 3 | C1-C2-C4-N5 -121°; C4-N5-C6-C7 -84°; N5-C6-C7-C8 -148° | 0.41 |
| 4 | C1-C2-C4-N5 108°; C4-N5-C6-C7 89°; N5-C6-C7-C8 149° | 0.41 |
| 5 | C1-C2-C4-N5 -127°; C4-N5-C6-C7 -158°; N5-C6-C7-C8 155° | 0.52 |